Computed conformers (gas phase, atoms numbered as in the SMILES, hydrogens last, machine-learned potential, ±0.004 eV)

**CS/C=C/n1c(F)nnc1CN(C)c1nsc(CBr)n1**

| conformer | shape | ΔE (eV) |
| --- | --- | --- |
| 1 | C1-S2-C3-C4 -145°; C3-C4-N5-C6 29°; N9-C10-C11-N12 -114°; C10-C11-N12-C13 54°; C11-N12-C14-N15 -10° | 0.000 |
| 2 | C1-S2-C3-C4 -125°; C3-C4-N5-C6 169°; N9-C10-C11-N12 117°; C10-C11-N12-C13 -62°; C11-N12-C14-N15 163° | 0.009 |
| 3 | C1-S2-C3-C4 145°; C3-C4-N5-C6 -20°; N9-C10-C11-N12 114°; C10-C11-N12-C13 -73°; C11-N12-C14-N15 162° | 0.025 |
| 4 | C1-S2-C3-C4 148°; C3-C4-N5-C6 5°; N9-C10-C11-N12 108°; C10-C11-N12-C13 -74°; C11-N12-C14-N15 158° | 0.031 |
| 5 | C1-S2-C3-C4 149°; C3-C4-N5-C6 -148°; N9-C10-C11-N12 101°; C10-C11-N12-C13 -63°; C11-N12-C14-N15 -14° | 0.040 |

**CS/C=C\n1c(F)nnc1CN(C)c1nsc(CBr)n1**

| conformer | shape | ΔE (eV) |
| --- | --- | --- |
| 1 | C1-S2-C3-C4 159°; C3-C4-N5-C6 114°; N9-C10-C11-N12 117°; C10-C11-N12-C13 -72°; C11-N12-C14-N15 -11° | 0.000 |
| 2 | C1-S2-C3-C4 174°; C3-C4-N5-C6 -114°; N9-C10-C11-N12 -58°; C10-C11-N12-C13 81°; C11-N12-C14-N15 161° | 0.004 |
| 3 | C1-S2-C3-C4 153°; C3-C4-N5-C6 52°; N9-C10-C11-N12 107°; C10-C11-N12-C13 -75°; C11-N12-C14-N15 -17° | 0.061 |

**CSCC(=O)[C@@H]1CC[C@@](NN)(O[C@@H]2CCC[C@@H]([Si](C)(C)C)CC2)C1**

| conformer | shape | ΔE (eV) |
| --- | --- | --- |
| 1 | C1-S2-C3-C4 68°; S2-C3-C4-O5 -99°; C3-C4-C6-C7 -152°; C8-C9-N10-N11 51°; C9-N10-N11-H36 81° | 0.000 |
| 2 | C1-S2-C3-C4 -69°; S2-C3-C4-O5 85°; C3-C4-C6-C7 47°; C8-C9-N10-N11 174°; C9-N10-N11-H36 -23°; hydrogen bond N11-H···O12 2.26 Å | 0.011 |
| 3 | C1-S2-C3-C4 -60°; S2-C3-C4-O5 -30°; C3-C4-C6-C7 -58°; C8-C9-N10-N11 -178°; C9-N10-N11-H36 -32°; hydrogen bond N11-H···O5 2.27 Å | 0.018 |
| 4 | C1-S2-C3-C4 62°; S2-C3-C4-O5 13°; C3-C4-C6-C7 77°; C8-C9-N10-N11 176°; C9-N10-N11-H36 91° | 0.122 |
| 5 | C1-S2-C3-C4 69°; S2-C3-C4-O5 -6°; C3-C4-C6-C7 167°; C8-C9-N10-N11 180°; C9-N10-N11-H36 159° | 0.140 |

**CSCC(=O)[C@@H]1CC[C@@](NN)(O[C@@H]2CCC[C@H]([Si](C)(C)C)CC2)C1**

| conformer | shape | ΔE (eV) |
| --- | --- | --- |
| 1 | C1-S2-C3-C4 -68°; S2-C3-C4-O5 94°; C3-C4-C6-C7 -61°; C8-C9-N10-N11 65°; C9-N10-N11-H36 -164° | 0.000 |
| 2 | C1-S2-C3-C4 68°; S2-C3-C4-O5 -84°; C3-C4-C6-C7 74°; C8-C9-N10-N11 65°; C9-N10-N11-H36 76° | 0.009 |
| 3 | C1-S2-C3-C4 -69°; S2-C3-C4-O5 96°; C3-C4-C6-C7 -85°; C8-C9-N10-N11 50°; C9-N10-N11-H36 -35°; hydrogen bond N10-H···O5 2.30 Å | 0.025 |
| 4 | C1-S2-C3-C4 59°; S2-C3-C4-O5 -84°; C3-C4-C6-C7 -42°; C8-C9-N10-N11 63°; C9-N10-N11-H36 83° | 0.049 |
| 5 | C1-S2-C3-C4 -177°; S2-C3-C4-O5 -132°; C3-C4-C6-C7 174°; C8-C9-N10-N11 69°; C9-N10-N11-H36 25° | 0.163 |